# Reaction enthalpies from bond strengths (computed, isolated molecules, 298.15 K, bond dissociation enthalpies in kJ/mol, machine-learned potential, ±1.8 kJ/mol)

C#CC(C)CF + [H][H] → C + C#CCCF: ΔH -46.7 kJ/mol
  broken: C-C in C#CC(C)CF 334.8, H-H in [H][H] 435.4
  formed: C-H in C 438.0, C-H in C#CCCF 378.9